# Deprotonation enthalpies, calculated (isolated molecules, 298.15 K, ±2 kJ/mol)

## C#COC(=O)CC(=O)O

ion formed: atom; deprotonation enthalpy (kJ/mol)
- C#COC(=O)[CH-]C(=O)O: C; 1349
- C#COC(=O)CC(=O)[O-]: O; 1379
- [C-]#COC(=O)CC(=O)O: C; 1494

## C=C(C)OC(=O)CC(=O)O

- C=C(C)OC(=O)[CH-]C(=O)O: C; 1387
- C=C(C)OC(=O)CC(=O)[O-]: O; 1395

## C=COC(=O)CC(=O)O

- C=COC(=O)[CH-]C(=O)O: C; 1374
- C=COC(=O)CC(=O)[O-]: O; 1398

## CC(=O)COC(=O)CC(=O)O

- CC(=O)COC(=O)[CH-]C(=O)O: C; 1374
- CC(=O)COC(=O)CC(=O)[O-]: O; 1379
- [CH2-]C(=O)COC(=O)CC(=O)O: C; 1459
- CC(=O)[CH-]OC(=O)CC(=O)O: C; 1460

## CC(C)OC(=O)CC(=O)O

- CC(C)OC(=O)[CH-]C(=O)O: C; 1406
- CC(C)OC(=O)CC(=O)[O-]: O; 1411

## COC(=O)OC(=O)CC(=O)O

- COC(=O)OC(=O)[CH-]C(=O)O: C; 1355
- COC(=O)OC(=O)CC(=O)[O-]: O; 1371